# Acidities (calculated, gas phase, 298.15 K, machine-learned potential, ±2 kJ/mol)

## CCOC(=O)C(N)C#N

ion formed: atom; deprotonation enthalpy (kJ/mol)
CCOC(=O)[C-](N)C#N: C; 1427.8
CCOC(=O)C([NH-])C#N: N; 1551.3

## CCOC(=O)C(N)CC

CCOC(=O)[C-](N)CC: C; 1554.9
CCOC(=O)C([NH-])CC: N; 1617.8

## CCOC(=O)C(N)CO

CCOC(=O)C(N)C[O-]: O; 1530.6
CCOC(=O)[C-](N)CO: C; 1532.3
CCOC(=O)C([NH-])CO: N; 1575.5

## CCOC(=O)C(N)N

CCOC(=O)[C-](N)N: C; 1561.1
CCOC(=O)C([NH-])N: N; 1593.9

## CCOC(=O)C(N)O

CCOC(=O)C(N)[O-]: O; 1520.4
CCOC(=O)[C-](N)O: C; 1567.1
CCOC(=O)C([NH-])O: N; 1575.0

## CCOC(=O)C(N)OC

CCOC(=O)[C-](N)OC: C; 1565.8

## CCOC(=O)C(N)S

CCOC(=O)C(N)[S-]: S; 1433.8
CCOC(=O)[C-](N)S: C; 1519.8

## CCOC(=O)C(N)SC

CCOC(=O)[C-](N)SC: C; 1526.6

## COC(=O)C(N)C(C)=O

COC(=O)[C-](N)C(C)=O: C; 1435.0
[CH2-]C(=O)C(N)C(=O)OC: C; 1493.9
COC(=O)C([NH-])C(C)=O: N; 1580.8

## COC(=O)C(N)C(C)C

COC(=O)[C-](N)C(C)C: C; 1557.7
COC(=O)C([NH-])C(C)C: N; 1612.5

## COC(=O)C(N)C=O

COC(=O)[C-](N)C=O: C; 1417.6
COC(=O)C([NH-])C=O: N; 1568.2

## COC(=O)C(N)N

COC(=O)[C-](N)N: C; 1566.2
COC(=O)C([NH-])N: N; 1594.5